Bonds broken and formed, calculated (gas phase, 298.15 K, bond dissociation enthalpies in kcal/mol, ±0.6 kcal/mol)

O=C(Cc1ccccc1)C1CO1 + Cl (hydrogen chloride) -> O=C(Cc1ccccc1Cl)C1CO1 + [H][H] (hydrogen); broken C-H in O=C(Cc1ccccc1)C1CO1 113.3, Cl-H in Cl (hydrogen chloride) 103.0; formed C-Cl in O=C(Cc1ccccc1Cl)C1CO1 98.0, H-H in [H][H] (hydrogen) 104.1; ΔH 216.3 - 202.1 = 14.2 kcal/mol